Conformers, computed (isolated molecules, atoms numbered as in the SMILES, hydrogens last, ±0.4 kJ/mol)

CC(=O)Nc1ccc(C2CC2)nn1

conformer: shape, ΔE (kJ/mol)
1: C1-C2-N4-C5 179°; C2-N4-C5-C6 1°; C7-C8-C9-C10 -145°, 0.0
2: C1-C2-N4-C5 -178°; C2-N4-C5-C6 -1°; C7-C8-C9-C10 35°, 4.4
3: C1-C2-N4-C5 -1°; C2-N4-C5-C6 172°; C7-C8-C9-C10 -143°, 19.5
4: C1-C2-N4-C5 1°; C2-N4-C5-C6 179°; C7-C8-C9-C10 35°, 23.9
5: C1-C2-N4-C5 1°; C2-N4-C5-C6 -1°; C7-C8-C9-C10 35°, 28.7

CC(=O)Nc1ccc(Cl)nn1

1: C1-C2-N4-C5 178°; C2-N4-C5-C6 2°, 0.0
2: C1-C2-N4-C5 1°; C2-N4-C5-C6 179°, 20.7
3: C1-C2-N4-C5 -1°; C2-N4-C5-C6 1°, 25.8

CC(=O)Nc1ccc(NC(C)=O)nn1

1: C1-C2-N4-C5 -178°; C2-N4-C5-C6 -1°; C7-C8-N9-C10 -1°; C8-N9-C10-C11 -178°, 0.0
2: C1-C2-N4-C5 0°; C2-N4-C5-C6 -180°; C7-C8-N9-C10 1°; C8-N9-C10-C11 179°, 18.7
3: C1-C2-N4-C5 178°; C2-N4-C5-C6 1°; C7-C8-N9-C10 0°; C8-N9-C10-C11 0°, 22.9

CC(=O)Nc1ccc(O)nn1

1: C1-C2-N4-C5 178°; C2-N4-C5-C6 0°; C7-C8-O9-H18 -180°, 0.0
2: C1-C2-N4-C5 0°; C2-N4-C5-C6 180°; C7-C8-O9-H18 180°, 20.2
3: C1-C2-N4-C5 178°; C2-N4-C5-C6 2°; C7-C8-O9-H18 -1°, 23.8
4: C1-C2-N4-C5 -1°; C2-N4-C5-C6 1°; C7-C8-O9-H18 180°, 25.5

CC(=O)Nc1ccc([N+](=O)[O-])nn1

1: C1-C2-N4-C5 -178°; C2-N4-C5-C6 -1°; C7-C8-N9-O10 0°, 0.0
2: C1-C2-N4-C5 1°; C2-N4-C5-C6 179°; C7-C8-N9-O10 2°, 20.7
3: C1-C2-N4-C5 0°; C2-N4-C5-C6 0°; C7-C8-N9-O10 0°, 25.7

CC(=O)Oc1ccc(Br)nn1

1: C1-C2-O4-C5 -178°; C2-O4-C5-C6 -58°, 0.0
2: C1-C2-O4-C5 -29°; C2-O4-C5-C6 148°, 12.9